Enthalpies of isomers of C7H13NO, computed (gas phase, 298.15 K, ±0.4 kcal/mol):

isomer,ΔH relative to the lowest isomer listed (kcal/mol)
CC(=O)C1CCNCC1,0.0
CC(=O)[C@H]1C[C@@H](C)CN1,0.2
NCC/C(O)=C/C1CC1,27.2
C=CCCN(C)/C=C\O,35.4
CN(C)C=C=CCCO,49.1